Reaction thermochemistry (calculated, isolated molecules, 298.15 K, from a machine-learned potential, ±0.6 kcal/mol)

reaction,ΔH (kcal/mol)
OCCC1CCCOC1 + ClCl = OCCC1CCCOC1Cl + Cl,-33.6
OCCC1CCCOC1 + ClCl = OCCC1CCC(Cl)OC1 + Cl,-34.0
OCCC1CCCOC1 + C = CCC1CCCOC1 + CO,5.5
OCCC1CCCOC1 + C = CC1CCCOC1 + CCO,1.8